Conformers, computed (isolated molecules, atoms numbered as in the SMILES, hydrogens last, ±0.1 kcal/mol):

O=[N+]([O-])[C@H]1CSCC[C@@H]2CNCO[C@@]21CCCc1cccnc1:

conformer	shape	ΔE (kcal/mol)
1	O1-N2-C4-C5 140°; O13-C14-C15-C16 69°; C14-C15-C16-C17 -168°; C15-C16-C17-C18 -179°; C16-C17-C18-C19 -90°; C8 on C9 equatorial; C15 on C14 equatorial; C4 on C14 axial	0.00
2	O1-N2-C4-C5 -38°; O13-C14-C15-C16 76°; C14-C15-C16-C17 -69°; C15-C16-C17-C18 -67°; C16-C17-C18-C19 92°; C8 on C9 equatorial; C15 on C14 equatorial; C4 on C14 axial	0.23
3	O1-N2-C4-C5 141°; O13-C14-C15-C16 76°; C14-C15-C16-C17 -64°; C15-C16-C17-C18 -58°; C16-C17-C18-C19 -55°; C8 on C9 equatorial; C15 on C14 equatorial; C4 on C14 axial	1.04
4	O1-N2-C4-C5 143°; O13-C14-C15-C16 -24°; C14-C15-C16-C17 -171°; C15-C16-C17-C18 -175°; C16-C17-C18-C19 79°; C8 on C9 equatorial; C15 on C14 equatorial; C4 on C14 axial	1.81
5	O1-N2-C4-C5 -44°; O13-C14-C15-C16 -36°; C14-C15-C16-C17 151°; C15-C16-C17-C18 -70°; C16-C17-C18-C19 -78°; C8 on C9 axial; C15 on C14 axial; C4 on C14 equatorial	2.41

O=C(CCl)CC(=O)CCO:

conformer	shape	ΔE (kcal/mol)
1	O1-C2-C3-Cl4 -152°; O1-C2-C5-C6 -124°; C2-C5-C6-O7 17°; C5-C6-C8-C9 -172°; C6-C8-C9-O10 -64°; hydrogen bond O10-H···O7 2.18 Å	0.00
2	O1-C2-C3-Cl4 -144°; O1-C2-C5-C6 -15°; C2-C5-C6-O7 -99°; C5-C6-C8-C9 -174°; C6-C8-C9-O10 -64°; hydrogen bond O10-H···O7 2.18 Å	1.06
3	O1-C2-C3-Cl4 -117°; O1-C2-C5-C6 -92°; C2-C5-C6-O7 -79°; C5-C6-C8-C9 -178°; C6-C8-C9-O10 62°; hydrogen bond O10-H···O7 2.21 Å	1.07
4	O1-C2-C3-Cl4 150°; O1-C2-C5-C6 123°; C2-C5-C6-O7 -16°; C5-C6-C8-C9 176°; C6-C8-C9-O10 -178°	2.13

C#Cn1nc(N)c(C(=O)N(c2ccc(F)cc2F)C(C)C)n1:

conformer	shape	ΔE (kcal/mol)
1	N4-C5-N6-H24 22°; C5-C7-C8-O9 12°; C7-C8-N10-C11 19°; C8-N10-C11-C12 -115°; C8-N10-C19-C20 146°; hydrogen bond N6-H···O9 2.13 Å	0.00
2	N4-C5-N6-H24 -24°; C5-C7-C8-O9 0°; C7-C8-N10-C11 15°; C8-N10-C11-C12 -109°; C8-N10-C19-C20 142°; hydrogen bond N6-H···O9 2.08 Å	0.32
3	N4-C5-N6-H24 22°; C5-C7-C8-O9 13°; C7-C8-N10-C11 20°; C8-N10-C11-C12 -122°; C8-N10-C19-C20 -68°; hydrogen bond N6-H···O9 2.13 Å	1.58
4	N4-C5-N6-H24 158°; C5-C7-C8-O9 16°; C7-C8-N10-C11 -176°; C8-N10-C11-C12 104°; C8-N10-C19-C20 131°; hydrogen bond N6-H···O9 2.11 Å	1.85
5	N4-C5-N6-H24 163°; C5-C7-C8-O9 5°; C7-C8-N10-C11 -3°; C8-N10-C11-C12 98°; C8-N10-C19-C20 64°; hydrogen bond N6-H···O9 2.08 Å	1.97

CS(=O)(=O)c1ccn(C(=O)CCN)n1:

conformer	shape	ΔE (kcal/mol)
1	C1-S2-C5-C6 -125°; C7-N8-C9-O10 0°; N8-C9-C11-C12 -175°; C9-C11-C12-N13 66°; C11-C12-N13-H24 165°	0.00
2	C1-S2-C5-C6 -123°; C7-N8-C9-O10 2°; N8-C9-C11-C12 176°; C9-C11-C12-N13 -66°; C11-C12-N13-H24 -58°	0.87
3	C1-S2-C5-C6 -134°; C7-N8-C9-O10 0°; N8-C9-C11-C12 -177°; C9-C11-C12-N13 66°; C11-C12-N13-H24 -62°	0.94
4	C1-S2-C5-C6 -107°; C7-N8-C9-O10 0°; N8-C9-C11-C12 -103°; C9-C11-C12-N13 57°; C11-C12-N13-H24 63°	1.04
5	C1-S2-C5-C6 121°; C7-N8-C9-O10 -3°; N8-C9-C11-C12 -81°; C9-C11-C12-N13 180°; C11-C12-N13-H24 -73°	1.72

N#C[C@H]1C=CCC[C@@H]1c1ccc(Cl)cc1:

conformer	shape	ΔE (kcal/mol)
1	C7-C8-C9-C10 -54°	0.00
2	C7-C8-C9-C10 -100°	0.87

CC(C)(C)CC(=C=O)C=O:

conformer	shape	ΔE (kcal/mol)
1	C1-C2-C5-C6 56°; C2-C5-C6-C7 85°; C5-C6-C9-O10 0°	0.00
2	C1-C2-C5-C6 -58°; C2-C5-C6-C7 -88°; C5-C6-C9-O10 -178°	2.03